Conformers (computed, gas phase, atoms numbered as in the SMILES, hydrogens last, ±0.004 eV)

CO[C@H]1[C@H](C(=O)c2nnn[nH]2)[C@H](O)CCN[C@H]1C(=O)O:

| conformer | shape | relative energy (eV) |
| --- | --- | --- |
| 1 | C1-O2-C3-C4 112°; C3-C4-C5-O6 -87°; C4-C5-C7-N8 162°; C4-C12-O13-H28 59°; N16-C17-C18-O19 96°; hydrogen bond N11-H···O19 1.79 Å; hydrogen bond O13-H···O6 2.00 Å | 0.000 |
| 2 | C1-O2-C3-C4 89°; C3-C4-C5-O6 -114°; C4-C5-C7-N8 7°; C4-C12-O13-H28 -77°; N16-C17-C18-O19 169°; hydrogen bond N16-H···O2 2.13 Å; hydrogen bond O20-H···N16 1.89 Å | 0.002 |
| 3 | C1-O2-C3-C4 88°; C3-C4-C5-O6 -61°; C4-C5-C7-N8 -5°; C4-C12-O13-H28 -179°; N16-C17-C18-O19 167°; hydrogen bond N16-H···O2 2.17 Å; hydrogen bond O20-H···N16 1.89 Å | 0.008 |
| 4 | C1-O2-C3-C4 78°; C3-C4-C5-O6 33°; C4-C5-C7-N8 -9°; C4-C12-O13-H28 -77°; N16-C17-C18-O19 -172°; hydrogen bond O13-H···N8 1.92 Å | 0.082 |
| 5 | C1-O2-C3-C4 175°; C3-C4-C5-O6 -37°; C4-C5-C7-N8 -2°; C4-C12-O13-H28 47°; N16-C17-C18-O19 -9°; hydrogen bond N16-H···O19 2.18 Å | 0.155 |

CO[C@H]1[C@H](C(=O)c2nnn[nH]2)[C@@H](O)CCN[C@@H]1C(=O)O:

| conformer | shape | relative energy (eV) |
| --- | --- | --- |
| 1 | C1-O2-C3-C4 72°; C3-C4-C5-O6 -44°; C4-C5-C7-N8 -5°; C4-C12-O13-H28 62°; N16-C17-C18-O19 14°; hydrogen bond N16-H···O19 2.06 Å; hydrogen bond O20-H···O2 1.71 Å | 0.000 |
| 2 | C1-O2-C3-C4 144°; C3-C4-C5-O6 124°; C4-C5-C7-N8 0°; C4-C12-O13-H28 65°; N16-C17-C18-O19 -151°; hydrogen bond O20-H···N16 1.95 Å | 0.026 |
| 3 | C1-O2-C3-C4 156°; C3-C4-C5-O6 126°; C4-C5-C7-N8 2°; C4-C12-O13-H28 69°; N16-C17-C18-O19 25° | 0.065 |
| 4 | C1-O2-C3-C4 142°; C3-C4-C5-O6 133°; C4-C5-C7-N8 -8°; C4-C12-O13-H28 -47°; N16-C17-C18-O19 -52° | 0.095 |
| 5 | C1-O2-C3-C4 155°; C3-C4-C5-O6 -56°; C4-C5-C7-N8 -2°; C4-C12-O13-H28 -180°; N16-C17-C18-O19 -139° | 0.107 |

CO[C@H]1[C@H](C(=O)OCCO)SCN[C@@]1(C)C(F)F:

| conformer | shape | relative energy (eV) |
| --- | --- | --- |
| 1 | C1-O2-C3-C4 120°; C3-C4-C5-O6 -39°; C4-C5-O7-C8 175°; C5-O7-C8-C9 88°; O7-C8-C9-O10 -66°; O2 on C3 equatorial; C5 on C4 equatorial; C15 on C14 equatorial; C16 on C14 axial; hydrogen bond O10-H···O6 2.01 Å | 0.000 |
| 2 | C1-O2-C3-C4 120°; C3-C4-C5-O6 -33°; C4-C5-O7-C8 177°; C5-O7-C8-C9 -83°; O7-C8-C9-O10 -178°; O2 on C3 equatorial; C5 on C4 equatorial; C15 on C14 equatorial; C16 on C14 axial | 0.063 |
| 3 | C1-O2-C3-C4 105°; C3-C4-C5-O6 115°; C4-C5-O7-C8 -180°; C5-O7-C8-C9 81°; O7-C8-C9-O10 172° | 0.110 |
| 4 | C1-O2-C3-C4 67°; C3-C4-C5-O6 -120°; C4-C5-O7-C8 -179°; C5-O7-C8-C9 80°; O7-C8-C9-O10 63°; O2 on C3 axial; C5 on C4 axial; C15 on C14 axial; C16 on C14 equatorial | 0.130 |